Relaxed molecules: calculated positions (Å); atoms in no particular order

atom x y z
C1 -2.066 1.856 -1.137
H2 1.987 0.629 -0.848
H3 -2.577 1.579 -2.058
C4 -0.022 -1.426 0.935
F5 3.195 -2.330 2.295
H6 -0.099 1.874 -2.262
C7 0.341 -0.453 0.002
C8 -0.534 1.692 -1.283
C9 2.663 -0.757 0.634
H10 -0.951 -0.389 -1.709
H11 0.005 2.267 -0.533
H12 -2.460 2.794 -0.760
H13 3.711 -0.515 0.536
C14 1.689 -0.127 -0.134
C15 -2.021 0.658 -0.193
F16 -3.073 -0.233 -0.248
H17 0.667 -2.818 2.440
C18 2.263 -1.717 1.545
H19 -1.886 0.948 0.849
H20 -1.066 -1.689 1.052
C21 0.935 -2.065 1.714
C22 -0.702 0.218 -0.834

Bonds of each atom but hydrogen, with their lengths:
C1: H3 1.089, C8 1.548, H12 1.085, C15 1.526
C4: C7 1.396, H20 1.083, C21 1.390
F5: C18 1.344
C7: C4 1.396, C14 1.394, C22 1.496
C8: C1 1.548, H6 1.087, H11 1.088, C22 1.550
C9: H13 1.080, C14 1.391, C18 1.383
C14: H2 1.082, C7 1.394, C9 1.391
C15: C1 1.526, F16 1.380, H19 1.090, C22 1.531
F16: C15 1.380
C18: F5 1.344, C9 1.383, C21 1.383
C21: C4 1.390, H17 1.080, C18 1.383
C22: C7 1.496, C8 1.550, H10 1.094, C15 1.531

Aromatic bonds: C4:C7, C4:C21, C7:C14, C9:C14, C9:C18, C18:C21

SMILES: Fc1ccc([C@@H]2CC[C@H]2F)cc1

Atoms in the order of the SMILES: F5, C18, C21, C4, C7, C22, C8, C1, C15, F16, C14, C9

---

atom x y z
H1 1.565 -2.383 2.155
N2 -0.862 -0.621 -1.956
C3 0.734 3.013 -1.415
H4 1.018 2.531 -2.341
H5 -1.553 1.063 -0.961
C6 0.270 -1.368 0.652
H7 -0.578 0.479 1.233
C8 -1.292 0.033 -0.718
H9 -2.176 -0.436 -0.271
H10 -0.846 -1.625 -1.833
H11 -0.661 -3.264 1.375
H12 1.829 0.752 0.596
H13 1.388 0.493 -1.092
H14 0.482 4.064 -1.454
H15 -1.464 -1.746 1.975
H16 0.776 -1.892 -0.151
C17 0.756 -1.678 2.037
C18 0.701 2.332 -0.270
C19 -0.169 0.036 0.317
C20 1.028 0.879 -0.138
C21 -0.575 -2.206 1.568
H22 -1.524 -0.434 -2.697
H23 0.403 2.846 0.639
H24 0.747 -0.871 2.755

Bonds of each atom but hydrogen, with their lengths:
N2: C8 1.465, H10 1.012, H22 1.011
C3: H4 1.082, H14 1.081, C18 1.333
C6: H16 1.084, C17 1.500, C19 1.509, C21 1.502
C8: N2 1.465, H5 1.090, H9 1.096, C19 1.527
C17: H1 1.080, C6 1.500, C21 1.507, H24 1.080
C18: C3 1.333, C20 1.495, H23 1.086
C19: C6 1.509, H7 1.097, C8 1.527, C20 1.533
C20: H12 1.094, H13 1.090, C18 1.495, C19 1.533
C21: C6 1.502, H11 1.079, H15 1.081, C17 1.507

Double bond: C3=C18

SMILES: C=CC[C@@H](CN)C1CC1

Atoms in the order of the SMILES: C3, C18, C20, C19, C8, N2, C6, C17, C21